Enthalpies of homolysis, computed (gas phase, 298.15 K, from a machine-learned potential, ±0.02 eV):

CC(O)C(=O)OCC1CC1

| bond | radicals formed | enthalpy of homolysis (eV) |
| --- | --- | --- |
| C-C | [CH3] + O=C([CH]O)OCC1CC1 | 3.317 |
| C-H | C[C](O)C(=O)OCC1CC1 + [H] | 3.570 |
| C-O | CC(O)C([O])=O + [CH2]C1CC1 | 3.890 |
| C-O | C[CH]C(=O)OCC1CC1 + [OH] | 3.902 |
| C-C | C[CH]O + O=[C]OCC1CC1 | 3.907 |
| C-H | CC(O)C(=O)O[CH]C1CC1 + [H] | 4.198 |
| C-C | [CH2]OC(=O)C(C)O + [CH]1CC1 | 4.323 |
| C-O | CC(O)[C]=O + [O]CC1CC1 | 4.395 |
| C-H | [CH2]C(O)C(=O)OCC1CC1 + [H] | 4.458 |
| C-H | CC(O)C(=O)OC[C]1CC1 + [H] | 4.661 |
| C-H | CC(O)C(=O)OCC1[CH]C1 + [H] | 4.732 |
| O-H | CC([O])C(=O)OCC1CC1 + [H] | 4.777 |

CC(O)C(=O)OCCO

| bond | radicals formed | enthalpy of homolysis (eV) |
| --- | --- | --- |
| C-C | [CH3] + O=C([CH]O)OCCO | 3.291 |
| C-H | C[C](O)C(=O)OCCO + [H] | 3.546 |
| C-C | [CH2]OC(=O)C(C)O + [CH2]O | 3.795 |
| C-O | C[CH]C(=O)OCCO + [OH] | 3.856 |
| C-C | C[CH]O + O=[C]OCCO | 3.908 |
| C-H | CC(O)C(=O)OC[CH]O + [H] | 3.959 |
| C-O | CC(O)C([O])=O + [CH2]CO | 4.009 |
| C-O | [CH2]COC(=O)C(C)O + [OH] | 4.133 |
| C-H | CC(O)C(=O)O[CH]CO + [H] | 4.319 |
| C-O | CC(O)[C]=O + [O]CCO | 4.373 |
| C-H | [CH2]C(O)C(=O)OCCO + [H] | 4.459 |
| O-H | CC(O)C(=O)OCC[O] + [H] | 4.629 |
| O-H | CC([O])C(=O)OCCO + [H] | 4.776 |